Calculated positions (Å), molecules relaxed and distorted. Atoms in the order of the SMILES, hydrogens last

## C=CCC(=O)/C=C/[C@H](O)c1ccc(Cl)cc1

141.8 kcal/mol higher:
Positions:
C1 2.734 -2.093 2.520
C2 3.210 -1.187 1.884
C3 3.140 0.243 2.138
C4 2.356 1.038 1.378
O5 2.783 1.762 0.398
C6 0.877 0.632 1.373
C7 -0.012 1.307 0.395
C8 -1.302 1.040 0.258
O9 -1.725 0.227 1.445
C10 -1.787 0.598 -1.028
C11 -2.579 1.132 -1.872
C12 -2.881 0.739 -3.199
C13 -2.418 -0.525 -3.414
Cl14 -2.994 -1.204 -5.029
C15 -1.592 -1.304 -2.615
C16 -1.350 -0.843 -1.506
H17 2.262 -1.997 3.535
H18 3.013 -3.108 2.075
H19 3.839 -1.320 0.949
H20 2.838 0.386 3.227
H21 4.302 0.781 2.369
H22 0.465 -0.144 1.917
H23 0.487 2.003 -0.224
H24 -1.899 2.077 0.415
H25 -2.647 -0.058 1.361
H26 -2.804 2.234 -1.522
H27 -3.558 1.165 -3.844
H28 -1.341 -2.290 -2.988
H29 -0.753 -1.453 -0.801

Relaxed:
Positions:
C1 2.801 -2.178 2.567
C2 3.311 -1.162 1.874
C3 3.178 0.280 2.267
C4 2.327 1.022 1.252
O5 2.816 1.809 0.468
C6 0.876 0.704 1.268
C7 0.040 1.314 0.426
C8 -1.431 1.057 0.355
O9 -1.785 0.167 1.402
C10 -1.803 0.500 -1.003
C11 -2.593 1.230 -1.884
C12 -2.936 0.713 -3.130
C13 -2.480 -0.548 -3.481
Cl14 -2.906 -1.208 -5.023
C15 -1.687 -1.295 -2.616
C16 -1.348 -0.764 -1.382
H17 2.260 -2.013 3.490
H18 2.917 -3.199 2.234
H19 3.847 -1.358 0.952
H20 2.708 0.348 3.249
H21 4.151 0.767 2.297
H22 0.513 -0.025 1.978
H23 0.438 2.036 -0.277
H24 -1.950 2.014 0.482
H25 -2.697 -0.097 1.263
H26 -2.949 2.211 -1.598
H27 -3.550 1.276 -3.817
H28 -1.340 -2.274 -2.916
H29 -0.727 -1.330 -0.701

## COCC(=O)[C@H](O)SC

19.0 kcal/mol higher:
Positions:
C1 -0.939 2.920 0.419
O2 -0.980 1.500 0.001
C3 -0.834 0.643 0.876
C4 -0.710 -0.720 0.239
O5 -0.930 -1.732 0.873
C6 -0.212 -0.823 -1.185
O7 -0.445 -2.094 -1.690
S8 1.562 -0.365 -1.113
C9 2.183 -1.783 -0.193
H10 -1.089 3.614 -0.401
H11 -1.719 3.073 1.170
H12 0.036 3.105 0.879
H13 0.077 0.821 1.459
H14 -1.682 0.617 1.567
H15 -0.662 -0.062 -1.815
H16 -0.632 -2.650 -0.919
H17 3.261 -1.653 -0.131
H18 1.771 -1.828 0.813
H19 1.964 -2.702 -0.729

Relaxed:
Positions:
C1 -0.939 2.920 0.419
O2 -0.999 1.617 -0.118
C3 -0.834 0.643 0.876
C4 -0.710 -0.720 0.239
O5 -0.930 -1.732 0.873
C6 -0.212 -0.823 -1.185
O7 -0.445 -2.094 -1.690
S8 1.562 -0.365 -1.113
C9 2.183 -1.783 -0.193
H10 -1.089 3.614 -0.401
H11 -1.719 3.073 1.170
H12 0.036 3.105 0.879
H13 0.077 0.821 1.459
H14 -1.682 0.617 1.567
H15 -0.662 -0.062 -1.815
H16 -0.632 -2.650 -0.919
H17 3.261 -1.653 -0.131
H18 1.771 -1.828 0.813
H19 1.964 -2.702 -0.729

## CO[C@](O)([SiH3])CCCl

98.0 kcal/mol higher:
Positions:
C1 1.303 0.596 1.526
O2 1.160 -0.301 0.559
C3 -0.392 -0.503 0.348
O4 -1.221 -0.810 1.307
Si5 -0.385 -1.937 -0.904
C6 -0.785 0.914 -0.382
C7 -0.040 1.415 -1.390
Cl8 -0.200 0.655 -2.963
H9 0.659 0.418 2.478
H10 2.336 0.207 2.089
H11 1.361 1.471 1.132
H12 -0.961 -1.671 1.640
H13 0.626 -1.941 -1.882
H14 -0.319 -3.100 0.025
H15 -1.744 -1.834 -1.664
H16 -1.800 0.917 -0.403
H17 -0.740 1.549 0.675
H18 -0.261 2.731 -1.428
H19 1.113 1.365 -0.990

Relaxed:
Positions:
C1 1.404 0.511 1.649
O2 1.056 -0.426 0.637
C3 -0.312 -0.452 0.266
O4 -1.142 -0.717 1.390
Si5 -0.430 -1.950 -0.919
C6 -0.804 0.902 -0.233
C7 0.045 1.522 -1.320
Cl8 -0.182 0.698 -2.893
H9 0.717 0.452 2.492
H10 2.406 0.249 1.973
H11 1.415 1.533 1.264
H12 -0.967 -1.617 1.681
H13 0.712 -2.070 -1.836
H14 -0.433 -3.105 0.011
H15 -1.711 -1.927 -1.646
H16 -1.835 0.801 -0.568
H17 -0.815 1.582 0.622
H18 -0.228 2.559 -1.483
H19 1.104 1.452 -1.089